Electron affinities of radicals (calculated, gas phase, 298.15 K, ±0.6 kcal/mol):

| radical | anion | electron affinity (kcal/mol) |
| --- | --- | --- |
| CCc1cccc(C(=O)CC[NH])c1 | CCc1cccc(C(=O)CC[NH-])c1 | 30.6 |
| CCc1cccc(C(=O)[CH]N)c1 | CCc1cccc(C(=O)[CH-]N)c1 | 31.5 |
| CCc1cccc(C(=O)C[NH])c1 | CCc1cccc(C(=O)C[NH-])c1 | 34.2 |
| CCc1cccc(C(=O)[CH]C2CC2)c1 | CCc1cccc(C(=O)[CH-]C2CC2)c1 | 42.7 |
| CCc1cccc(C(=O)[CH]C(C)C)c1 | CCc1cccc(C(=O)[CH-]C(C)C)c1 | 46.2 |
| CCc1cccc(C(=O)[CH]F)c1 | CCc1cccc(C(=O)[CH-]F)c1 | 46.9 |
| CCc1cccc(C(=O)[CH]CN)c1 | CCc1cccc(C(=O)[CH-]CN)c1 | 50.3 |
| CCc1cccc(C(=O)[CH]Cc2ccccc2)c1 | CCc1cccc(C(=O)[CH-]Cc2ccccc2)c1 | 50.3 |
| CCc1cccc(C(=O)[CH]C(F)(F)F)c1 | CCc1cccc(C(=O)[CH-]C(F)(F)F)c1 | 67.2 |
| CCc1cccc(C(=O)[CH]C=O)c1 | CCc1cccc(C(=O)[CH-]C=O)c1 | 69.1 |